**Conformers (calculated, gas phase, atoms numbered as in the SMILES, hydrogens last, machine-learned potential, ±0.4 kJ/mol)**

**C#C[C@H]1CC[C@@]1(/C=N/O)O/C(=N/O)n1cc(C)c(N(N)CCO)c1**

conformer,shape,relative energy (kJ/mol)
1,C5-C6-C7-N8 -14°; C7-N8-O9-H32 -178°; C5-C6-O10-C11 -60°; C6-O10-C11-N12 -13°; C11-N12-O13-H33 -177°,0.0
2,C5-C6-C7-N8 -100°; C7-N8-O9-H32 179°; C5-C6-O10-C11 -50°; C6-O10-C11-N12 -18°; C11-N12-O13-H33 -175°,0.1
3,C5-C6-C7-N8 -101°; C7-N8-O9-H32 179°; C5-C6-O10-C11 -50°; C6-O10-C11-N12 -17°; C11-N12-O13-H33 -175°,2.2
4,C5-C6-C7-N8 -15°; C7-N8-O9-H32 -178°; C5-C6-O10-C11 -60°; C6-O10-C11-N12 -12°; C11-N12-O13-H33 -176°,13.3

**CS[C@H]1[C@H](C=O)SC[C@]2(C)C[C@H]12**

conformer,shape,relative energy (kJ/mol)
1,C1-S2-C3-C4 -53°; C3-C4-C5-O6 130°,0.0
2,C1-S2-C3-C4 159°; C3-C4-C5-O6 -20°,1.5
3,C1-S2-C3-C4 -58°; C3-C4-C5-O6 133°,3.4
4,C1-S2-C3-C4 -70°; C3-C4-C5-O6 -18°,3.9
5,C1-S2-C3-C4 89°; C3-C4-C5-O6 -15°,5.2

**CS[C@H]1[C@@H](C=O)SC[C@@]2(C)C[C@H]12**

conformer,shape,relative energy (kJ/mol)
1,C1-S2-C3-C4 60°; C3-C4-C5-O6 -122°,0.0
2,C1-S2-C3-C4 -102°; C3-C4-C5-O6 23°; S2 on C3 equatorial; C5 on C4 axial; C10 on C9 axial; C11 on C9 equatorial; C11 on C12 equatorial,6.0
3,C1-S2-C3-C4 180°; C3-C4-C5-O6 -122°,8.1

**C=CCBC(=C)C**

conformer,shape,relative energy (kJ/mol)
1,C1-C2-C3-B4 -124°; C2-C3-B4-C5 156°; C3-B4-C5-C6 179°,0.0
2,C1-C2-C3-B4 -103°; C2-C3-B4-C5 103°; C3-B4-C5-C6 177°,0.0
3,C1-C2-C3-B4 -87°; C2-C3-B4-C5 -84°; C3-B4-C5-C6 178°,1.3

**NCC(=C=O)CS**

conformer,shape,relative energy (kJ/mol)
1,H8-N1-C2-C3 -73°; N1-C2-C3-C4 119°; C2-C3-C6-S7 -67°; C3-C6-S7-H14 -64°,0.0
2,H8-N1-C2-C3 69°; N1-C2-C3-C4 -129°; C2-C3-C6-S7 58°; C3-C6-S7-H14 -76°,1.7
3,H8-N1-C2-C3 -54°; N1-C2-C3-C4 -99°; C2-C3-C6-S7 -65°; C3-C6-S7-H14 -61°,3.2
4,H8-N1-C2-C3 -176°; N1-C2-C3-C4 -117°; C2-C3-C6-S7 -84°; C3-C6-S7-H14 59°,3.3
5,H8-N1-C2-C3 72°; N1-C2-C3-C4 -118°; C2-C3-C6-S7 75°; C3-C6-S7-H14 -156°,4.2

**CC#C[C@H](NCC#N)C(=O)O**

conformer,shape,relative energy (kJ/mol)
1,C3-C4-N5-C6 71°; C4-N5-C6-C7 58°; C3-C4-C9-O10 142°; C4-C9-O11-H19 -176°,0.0
2,C3-C4-N5-C6 50°; C4-N5-C6-C7 67°; C3-C4-C9-O10 96°; C4-C9-O11-H19 177°,0.5
3,C3-C4-N5-C6 50°; C4-N5-C6-C7 -77°; C3-C4-C9-O10 99°; C4-C9-O11-H19 176°,0.8
4,C3-C4-N5-C6 -44°; C4-N5-C6-C7 -51°; C3-C4-C9-O10 154°; C4-C9-O11-H19 -177°,4.7
5,C3-C4-N5-C6 -56°; C4-N5-C6-C7 -180°; C3-C4-C9-O10 130°; C4-C9-O11-H19 -177°,5.8